One bond to hydrogen stretched or pressed, computed positions (Å) and forces (kcal/mol/Å, ±0.2). Atoms in the order of the SMILES, hydrogens last

| molecule | bond | relaxed length (Å) | length (Å) | force on H, away from its neighbour (kcal/mol/Å) | energy above the relaxed shape (kcal/mol) |
| --- | --- | --- | --- | --- | --- |
| O=C(O)[C@H](Cc1ccncc1)[N+](=O)[O-] | C8–H20 | 1.082 | 1.298 | -95.2 | 12.6 |

## O=C(O)[C@H](Cc1ccncc1)[N+](=O)[O-]

atom x y z Fx Fy Fz
O1 -1.926 2.933 -0.633 0.1 0.0 0.2
C2 -2.234 1.776 -0.675 0.3 -0.2 0.0
O3 -3.424 1.318 -1.081 -0.3 0.0 -0.2
C4 -1.332 0.640 -0.218 0.1 0.8 0.1
C5 0.122 1.078 -0.119 -0.6 0.1 -0.1
C6 1.008 -0.036 0.361 0.9 -0.8 -0.1
C7 1.163 -0.300 1.719 -0.1 0.2 5.9
C8 1.972 -1.356 2.115 14.3 -21.7 78.9
N9 2.623 -2.152 1.262 -2.3 2.5 8.5
C10 2.466 -1.895 -0.038 -0.9 0.9 -0.7
C11 1.680 -0.861 -0.534 0.3 -0.4 -0.6
N12 -1.456 -0.495 -1.194 -0.4 -0.1 0.3
O13 -1.881 -1.556 -0.778 0.1 0.0 -0.2
O14 -1.092 -0.264 -2.338 0.2 -0.2 -0.2
H15 -3.946 2.082 -1.359 0.1 -0.2 0.2
H16 -1.706 0.246 0.726 0.0 -0.2 0.0
H17 0.151 1.922 0.569 0.0 0.0 0.0
H18 0.439 1.437 -1.096 0.1 -0.1 0.3
H19 0.671 0.313 2.464 0.1 -0.1 -0.3
H20 2.137 -1.617 3.376 -12.5 19.7 -92.3
H21 2.997 -2.547 -0.718 0.2 -0.2 0.1
H22 1.593 -0.706 -1.601 0.2 -0.1 0.3